## Electron affinities of radicals, calculated (gas phase, 298.15 K, ±0.6 kcal/mol)

{"radical": "COC(=O)[CH]S(=O)(=O)NCC(F)(F)F", "anion": "COC(=O)[CH-]S(=O)(=O)NCC(F)(F)F", "electron_affinity_kcal_per_mol": 78.4}
{"radical": "COC(=O)CS(=O)(=O)[N]CC(F)(F)F", "anion": "COC(=O)CS(=O)(=O)[N-]CC(F)(F)F", "electron_affinity_kcal_per_mol": 86.2}